Conformers, calculated (isolated molecules, atoms numbered as in the SMILES, hydrogens last, from a machine-learned potential, ±0.1 kcal/mol):

C=CC[C@@H](C=C)C[C@H](C=C)CN

conformer	shape	relative energy (kcal/mol)
1	C1-C2-C3-C4 120°; C2-C3-C4-C5 172°; C3-C4-C5-C6 -117°; C3-C4-C7-C8 175°; C4-C7-C8-C9 -63°	0.00
2	C1-C2-C3-C4 115°; C2-C3-C4-C5 -64°; C3-C4-C5-C6 -116°; C3-C4-C7-C8 170°; C4-C7-C8-C9 -66°	1.40
3	C1-C2-C3-C4 113°; C2-C3-C4-C5 -67°; C3-C4-C5-C6 -119°; C3-C4-C7-C8 53°; C4-C7-C8-C9 -178°	1.92
4	C1-C2-C3-C4 -123°; C2-C3-C4-C5 59°; C3-C4-C5-C6 -124°; C3-C4-C7-C8 56°; C4-C7-C8-C9 179°	2.09
5	C1-C2-C3-C4 -124°; C2-C3-C4-C5 -69°; C3-C4-C5-C6 123°; C3-C4-C7-C8 58°; C4-C7-C8-C9 179°	2.40

CC(C)(C)N1CCCCC1=O

conformer	shape	relative energy (kcal/mol)
1	C1-C2-N5-C6 22°	0.00
2	C1-C2-N5-C6 101°	1.48

CC(=O)N[C@@H]1C[C@H]1C(=O)Nc1ccnc2cncc(S(C)(=O)=O)c12

conformer	shape	relative energy (kcal/mol)
1	C1-C2-N4-C5 175°; C2-N4-C5-C6 154°; C6-C7-C8-O9 -120°; C7-C8-N10-C11 -173°; C8-N10-C11-C12 35°; hydrogen bond N10-H···O23 1.79 Å	0.00
2	C1-C2-N4-C5 -13°; C2-N4-C5-C6 146°; C6-C7-C8-O9 31°; C7-C8-N10-C11 171°; C8-N10-C11-C12 -9°; hydrogen bond N10-H···O23 1.75 Å	0.46
3	C1-C2-N4-C5 171°; C2-N4-C5-C6 128°; C6-C7-C8-O9 -43°; C7-C8-N10-C11 164°; C8-N10-C11-C12 -38°; hydrogen bond N10-H···O3 2.08 Å; hydrogen bond N10-H···O22 2.22 Å	3.39
4	C1-C2-N4-C5 175°; C2-N4-C5-C6 34°; C6-C7-C8-O9 26°; C7-C8-N10-C11 -172°; C8-N10-C11-C12 -37°; hydrogen bond N10-H···O23 1.87 Å	3.69

CO[C@@]1(Cc2ccccc2C)C[C@@H]1C[C@@H]1CCC[C@H](NN)CC1

conformer	shape	relative energy (kcal/mol)
1	C1-O2-C3-C4 -70°; O2-C3-C4-C5 -74°; C3-C4-C5-C6 43°; C12-C13-C14-C15 -164°; C13-C14-C15-C16 -66°	0.00
2	C1-O2-C3-C4 93°; O2-C3-C4-C5 -44°; C3-C4-C5-C6 82°; C12-C13-C14-C15 76°; C13-C14-C15-C16 -165°	3.68
3	C1-O2-C3-C4 -66°; O2-C3-C4-C5 -68°; C3-C4-C5-C6 41°; C12-C13-C14-C15 172°; C13-C14-C15-C16 65°	3.76
4	C1-O2-C3-C4 -95°; O2-C3-C4-C5 60°; C3-C4-C5-C6 83°; C12-C13-C14-C15 89°; C13-C14-C15-C16 -166°	3.87
5	C1-O2-C3-C4 82°; O2-C3-C4-C5 -77°; C3-C4-C5-C6 -21°; C12-C13-C14-C15 89°; C13-C14-C15-C16 -60°	4.35